Conformers of N#C[C@@H]1C[C@@H]([N+](=O)[O-])[C@@H]1CCc1nccc2cnccc12, computed (isolated molecules, atoms numbered as in the SMILES, hydrogens last, ±0.1 kcal/mol)

conformer: shape | ΔE (kcal/mol)
1: C4-C5-N6-O7 162°; C5-C9-C10-C11 177°; C9-C10-C11-C12 69°; C10-C11-C12-N13 -96° | 0.00
2: C4-C5-N6-O7 -144°; C5-C9-C10-C11 178°; C9-C10-C11-C12 70°; C10-C11-C12-N13 -96° | 0.01
3: C4-C5-N6-O7 82°; C5-C9-C10-C11 92°; C9-C10-C11-C12 -72°; C10-C11-C12-N13 -3° | 0.13
4: C4-C5-N6-O7 151°; C5-C9-C10-C11 -168°; C9-C10-C11-C12 -57°; C10-C11-C12-N13 95° | 0.31